## Enthalpies of isomers (computed, isolated molecules, 298.15 K)

### C7H8BNO5 (±0.6 kcal/mol)

| isomer | relative enthalpy (kcal/mol) |
| --- | --- |
| O=[N+]([O-])c1ccc(COB(O)O)cc1 | 35.1 |
| O=C(O)N(Oc1ccccc1)B(O)O | 0.0 |

### C15H24ClN3O3S (±0.3 kcal/mol)

| isomer | relative enthalpy (kcal/mol) |
| --- | --- |
| CN(C)[C@@]12O[C@@H]1[C@@H](NC(=O)N[C@H]1SCC[C@H]3CCCO[C@H]31)[C@H]2Cl | 6.4 |
| CN(C)[C@@]12O[C@@H]1[C@H](NC(=O)N[C@@H]1SCC[C@H]3CCCO[C@H]31)[C@H]2Cl | 5.1 |
| CN(C)[C@@]12O[C@@H]1[C@@H](NC(=O)N[C@@H]1SCC[C@@H]3CCCO[C@@H]31)[C@H]2Cl | 0.0 |

### C9H9FN2O2 (±0.2 kcal/mol)

| isomer | relative enthalpy (kcal/mol) |
| --- | --- |
| O=[N+]([O-])c1ccc(/C=N\CCF)cc1 | 5.6 |
| O=[N+]([O-])c1ccc(/C=N/CCF)cc1 | 0.0 |

### C7H11BO4 (±0.2 kcal/mol)

| isomer | relative enthalpy (kcal/mol) |
| --- | --- |
| C=C(CO/C=C/B(O)O)[C@@H]1CO1 | 1.9 |
| C=C(CO/C=C\B(O)O)[C@@H]1CO1 | 0.0 |

### C7H10F3NOS (±0.2 kcal/mol)

| isomer | relative enthalpy (kcal/mol) |
| --- | --- |
| C=C[C@@H](N/C=C/OC(F)(F)F)SC | 2.2 |
| C=C[C@@H](N/C=C\OC(F)(F)F)SC | 0.0 |

### C10H10O2 (±0.2 kcal/mol)

| isomer | relative enthalpy (kcal/mol) |
| --- | --- |
| C#CC/C=C\[C@@H](O)c1ccco1 | 2.0 |
| C#CC/C=C/[C@@H](O)c1ccco1 | 0.0 |

### C7H13NO3 (±0.2 kcal/mol)

| isomer | relative enthalpy (kcal/mol) |
| --- | --- |
| C[C@@H](CN)OC(=O)C[C@@H]1CO1 | 0.5 |
| C[C@@H](CN)OC(=O)C[C@H]1CO1 | 0.0 |

### C9H18N2O (±0.2 kcal/mol)

| isomer | relative enthalpy (kcal/mol) |
| --- | --- |
| CC(=O)[C@@H]1CCC[C@@H]1[C@H](N)CN | 3.3 |
| CC(=O)[C@@H]1CCC[C@@H]1[C@@H](N)CN | 2.9 |
| CC(=O)[C@@H]1CCC[C@H]1[C@H](N)CN | 0.3 |
| CC(=O)[C@@H]1CCC[C@H]1[C@@H](N)CN | 0.0 |